## Electron affinities of radicals, calculated (gas phase, 298.15 K, ±0.6 kcal/mol)

| radical | anion | electron affinity (kcal/mol) |
| --- | --- | --- |
| CC([O])=Cc1ccc(C(F)(F)F)cc1 | CC([O-])=Cc1ccc(C(F)(F)F)cc1 | 57.8 |
| CC(C)c1cc(C([O])=O)on1 | CC(C)c1cc(C(=O)[O-])on1 | 93.0 |